## Proton affinities, calculated (gas phase, 298.15 K, machine-learned potential, ±2 kJ/mol)

### CC(=O)Cc1cc(=O)[nH]c(=O)[nH]1

ion formed,atom,proton affinity (kJ/mol)
CC(=[OH+])Cc1cc(=O)[nH]c(=O)[nH]1,O,781

### C=Cc1cc(NC(C)=O)ccn1

ion formed,atom,proton affinity (kJ/mol)
C=Cc1cc(NC(C)=O)cc[nH+]1,N,972
C=Cc1cc(NC(C)=[OH+])ccn1,O,863